**Effects of one substituent (calculated, isolated molecules, 298.15 K, from a machine-learned potential, ±0.5 kcal/mol)**

Bond dissociation enthalpy:

substituent,molecule,product,bond dissociation enthalpy (kcal/mol)
amino,NC1CCOC1,NC1C[CH]OC1 + [H],93.2
dimethylamino,CN(C)C1CCOC1,CN(C)C1C[CH]OC1 + [H],93.2
H,C1CCOC1,[CH]1CCCO1 + [H],93.3
cyclopropyl,C1CC(C2CC2)CO1,[CH]1CC(C2CC2)CO1 + [H],93.3
hydroxy,OC1CCOC1,OC1C[CH]OC1 + [H],93.4
aminomethyl,NCC1CCOC1,NCC1C[CH]OC1 + [H],93.4
vinyl,C=CC1CCOC1,C=CC1C[CH]OC1 + [H],93.4
phenyl,c1ccc(C2CCOC2)cc1,[CH]1CC(c2ccccc2)CO1 + [H],93.6
tert-butyl,CC(C)(C)C1CCOC1,CC(C)(C)C1C[CH]OC1 + [H],93.7
acetamido,CC(=O)NC1CCOC1,CC(=O)NC1C[CH]OC1 + [H],93.9
methylthio,CSC1CCOC1,CSC1C[CH]OC1 + [H],94.1
formyl,O=CC1CCOC1,O=CC1C[CH]OC1 + [H],94.1
acetyl,CC(=O)C1CCOC1,CC(=O)C1C[CH]OC1 + [H],94.1
cyano,N#CC1CCOC1,N#CC1C[CH]OC1 + [H],94.2
methoxy,COC1CCOC1,COC1C[CH]OC1 + [H],94.3
methoxycarbonyl,COC(=O)C1CCOC1,COC(=O)C1C[CH]OC1 + [H],94.3
carbamoyl,NC(=O)C1CCOC1,NC(=O)C1C[CH]OC1 + [H],94.4
bromo,BrC1CCOC1,BrC1C[CH]OC1 + [H],94.4
carboxy,O=C(O)C1CCOC1,O=C(O)C1C[CH]OC1 + [H],94.4
nitro,O=[N+]([O-])C1CCOC1,O=[N+]([O-])C1C[CH]OC1 + [H],94.9

Oxime formation with NO:

substituent,molecule,product,reaction enthalpy (kcal/mol)
trifluoromethoxy,C#CCC(CC=O)OC(F)(F)F,C#CCC(CC=NO)OC(F)(F)F + O,-13.9
hydroxy,C#CCC(O)CC=O,C#CCC(O)CC=NO + O,-12.6
difluoromethyl,C#CCC(CC=O)C(F)F,C#CCC(CC=NO)C(F)F + O,-12.3
methyl,C#CCC(C)CC=O,C#CCC(C)CC=NO + O,-12.1
cyanomethyl,C#CCC(CC#N)CC=O,C#CCC(CC#N)CC=NO + O,-12.0
H,C#CCCCC=O,C#CCCCC=NO + O,-12.0
cyclopropyl,C#CCC(CC=O)C1CC1,C#CCC(CC=NO)C1CC1 + O,-11.5

Proton affinity:

substituent,molecule,product,proton affinity (kcal/mol)
trifluoromethyl,COOC(=O)CC(F)(F)F,COOC(=[OH+])CC(F)(F)F,188.5
fluoro,COOC(=O)CF,COOC(=[OH+])CF,189.8
difluoromethyl,COOC(=O)CC(F)F,COOC(=[OH+])CC(F)F,191.7
bromo,COOC(=O)CBr,COOC(=[OH+])CBr,192.4
4-cyanophenyl,COOC(=O)Cc1ccc(C#N)cc1,COOC(=[OH+])Cc1ccc(C#N)cc1,194.1
4-(trifluoromethyl)phenyl,COOC(=O)Cc1ccc(C(F)(F)F)cc1,COOC(=[OH+])Cc1ccc(C(F)(F)F)cc1,196.6
phenoxy,COOC(=O)COc1ccccc1,COOC(=[OH+])COc1ccccc1,198.7
4-chlorophenyl,COOC(=O)Cc1ccc(Cl)cc1,COOC(=[OH+])Cc1ccc(Cl)cc1,198.9
isopropenyl,C=C(C)CC(=O)OOC,C=C(C)CC(=[OH+])OOC,199.9
ethyl,CCCC(=O)OOC,CCCC(=[OH+])OOC,200.2
methoxy,COCC(=O)OOC,COCC(=[OH+])OOC,200.4
propynyl,CC#CCC(=O)OOC,CC#CCC(=[OH+])OOC,200.6
cyclopropyl,COOC(=O)CC1CC1,COOC(=[OH+])CC1CC1,201.2
phenyl,COOC(=O)Cc1ccccc1,COOC(=[OH+])Cc1ccccc1,201.2
propargyl,C#CCCC(=O)OOC,C#CCCC(=[OH+])OOC,201.3
dihydroxyboryl,COOC(=O)CB(O)O,COOC(=[OH+])CB(O)O,202.4
acetyl,COOC(=O)CC(C)=O,COOC(=[OH+])CC(C)=O,205.5
carboxymethyl,COOC(=O)CCC(=O)O,COOC(=[OH+])CCC(=O)O,207.6
trimethylsilyl,COOC(=O)C[Si](C)(C)C,COOC(=[OH+])C[Si](C)(C)C,207.7
2-oxopropyl,COOC(=O)CCC(C)=O,COOC(=[OH+])CCC(C)=O,210.9